Calculated reaction enthalpies from bond strengths (isolated molecules, 298.15 K, bond dissociation enthalpies in kJ/mol, ±3 kJ/mol):

c1csc(-c2ccc(C3CCC3)o2)c1 + chlorine, ClCl → Clc1csc(-c2ccc(C3CCC3)o2)c1 + hydrogen chloride, Cl: ΔH -115.8 kJ/mol
  broken: C-H in c1csc(-c2ccc(C3CCC3)o2)c1 482.9, Cl-Cl in chlorine, ClCl 242.0
  formed: C-Cl in Clc1csc(-c2ccc(C3CCC3)o2)c1 409.6, H-Cl in hydrogen chloride, Cl 431.1